Bond strengths, computed (isolated molecules, 298.15 K, some bonds left out, ±3 kJ/mol):

**CC(P(C)CN(C)C)C(Cl)(CCl)N1CCCCC1**

bond: radicals formed | bond dissociation enthalpy (kJ/mol)
C-P: C[P]C(C)C(Cl)(CCl)N1CCCCC1 + [CH2]N(C)C | 251.8
C-P: C[CH]C(Cl)(CCl)N1CCCCC1 + C[P]CN(C)C | 269.3
C-N: [CH2]P(C)C(C)C(Cl)(CCl)N1CCCCC1 + C[N]C | 297.3
C-C: C[CH]P(C)CN(C)C + ClC[C](Cl)N1CCCCC1 | 298.5
C-Cl: CC([C](CCl)N1CCCCC1)P(C)CN(C)C + chlorine atom, [Cl] | 299.5
C-P: CC([P]CN(C)C)C(Cl)(CCl)N1CCCCC1 + methyl radical, [CH3] | 304.2
C-N: CC([C](Cl)CCl)P(C)CN(C)C + C1CC[N]CC1 | 308.2
C-C: methyl radical, [CH3] + CN(C)CP(C)[CH]C(Cl)(CCl)N1CCCCC1 | 320.0
C-N: C[N]CP(C)C(C)C(Cl)(CCl)N1CCCCC1 + methyl radical, [CH3] | 321.8
C-C: CC([C](Cl)N1CCCCC1)P(C)CN(C)C + [CH2]Cl | 323.8
C-H: CC(P(C)[CH]N(C)C)C(Cl)(CCl)N1CCCCC1 + hydrogen atom, [H] | 353.6
C-H: C[C](P(C)CN(C)C)C(Cl)(CCl)N1CCCCC1 + hydrogen atom, [H] | 371.1
C-H: [CH2]N(C)CP(C)C(C)C(Cl)(CCl)N1CCCCC1 + hydrogen atom, [H] | 387.3
C-H: CC(P(C)CN(C)C)C(Cl)(CCl)N1[CH]CCCC1 + hydrogen atom, [H] | 394.5
C-H: CC(P(C)CN(C)C)C(Cl)(CCl)N1CC[CH]CC1 + hydrogen atom, [H] | 397.8
C-H: [CH2]P(CN(C)C)C(C)C(Cl)(CCl)N1CCCCC1 + hydrogen atom, [H] | 398.7
C-H: CC(P(C)CN(C)C)C(Cl)([CH]Cl)N1CCCCC1 + hydrogen atom, [H] | 403.8
C-H: [CH2]C(P(C)CN(C)C)C(Cl)(CCl)N1CCCCC1 + hydrogen atom, [H] | 412.7
C-H: CC(P(C)CN(C)C)C(Cl)(CCl)N1C[CH]CCC1 + hydrogen atom, [H] | 419.6

**Nc1ccc(C(NOC(F)(F)F)C(=O)O)cc1**

C-N: Nc1ccc([CH]C(=O)O)cc1 + [NH]OC(F)(F)F | 247.9
N-O: [NH]C(C(=O)O)c1ccc(N)cc1 + [O]C(F)(F)F | 282.4
C-O: Nc1ccc(C(N[O])C(=O)O)cc1 + F[C](F)F | 317.0
C-C: Nc1ccc([CH]NOC(F)(F)F)cc1 + O=[C]O | 324.8
C-H: Nc1ccc([C](NOC(F)(F)F)C(=O)O)cc1 + hydrogen atom, [H] | 339.6
N-H: Nc1ccc(C([N]OC(F)(F)F)C(=O)O)cc1 + hydrogen atom, [H] | 375.6
C-C: Nc1cc[c]cc1 + O=C(O)[CH]NOC(F)(F)F | 383.7
N-H: [NH]c1ccc(C(NOC(F)(F)F)C(=O)O)cc1 + hydrogen atom, [H] | 386.9
C-N: amino radical, [NH2] + O=C(O)C(NOC(F)(F)F)c1cc[c]cc1 | 440.6
C-O: Nc1ccc(C([C]=O)NOC(F)(F)F)cc1 + hydroxyl radical, [OH] | 461.0
O-H: Nc1ccc(C(NOC(F)(F)F)C([O])=O)cc1 + hydrogen atom, [H] | 465.9
C-H: Nc1c[c]c(C(NOC(F)(F)F)C(=O)O)cc1 + hydrogen atom, [H] | 473.5
C-H: Nc1[c]cc(C(NOC(F)(F)F)C(=O)O)cc1 + hydrogen atom, [H] | 475.4
C-F: Nc1ccc(C(NO[C](F)F)C(=O)O)cc1 + fluorine atom, [F] | 539.2

**O=C(O)C1CCN(C(=O)O)C(=O)C1**

C-C: O=[C]O + O=C(O)N1CC[CH]CC1=O | 374.9
C-H: O=C(O)[C]1CCN(C(=O)O)C(=O)C1 + hydrogen atom, [H] | 378.1
C-H: O=C(O)C1[CH]C(=O)N(C(=O)O)CC1 + hydrogen atom, [H] | 392.9
C-H: O=C(O)C1C[CH]N(C(=O)O)C(=O)C1 + hydrogen atom, [H] | 394.6
C-H: O=C(O)C1[CH]CN(C(=O)O)C(=O)C1 + hydrogen atom, [H] | 419.5
C-N: O=C1CC(C(=O)O)CC[N]1 + O=[C]O | 439.4
C-O: O=[C]C1CCN(C(=O)O)C(=O)C1 + hydroxyl radical, [OH] | 461.6
O-H: [O]C(=O)C1CCN(C(=O)O)C(=O)C1 + hydrogen atom, [H] | 465.4
O-H: [O]C(=O)N1CCC(C(=O)O)CC1=O + hydrogen atom, [H] | 472.7
C-O: O=[C]N1CCC(C(=O)O)CC1=O + hydroxyl radical, [OH] | 475.4

**CS(=O)(=O)c1cc(F)ccc1C#N**

C-S: methyl radical, [CH3] + N#Cc1ccc(F)cc1[S](=O)=O | 310.2
C-S: C[S](=O)=O + N#Cc1[c]cc(F)cc1 | 334.6
C-H: [CH2]S(=O)(=O)c1cc(F)ccc1C#N + hydrogen atom, [H] | 436.8
C-H: CS(=O)(=O)c1cc(F)c[c]c1C#N + hydrogen atom, [H] | 481.6
C-H: CS(=O)(=O)c1cc(F)[c]cc1C#N + hydrogen atom, [H] | 486.8
C-H: CS(=O)(=O)c1[c]c(F)ccc1C#N + hydrogen atom, [H] | 495.0
C-F: CS(=O)(=O)c1c[c]ccc1C#N + fluorine atom, [F] | 527.4
C-C: CS(=O)(=O)c1[c]ccc(F)c1 + [C]#N | 551.4